# Geometry, calculated (isolated molecules, Å, at the energy minimum)

18
C7H8O3
C -2.7227 1.9139 -0.0828
H -2.9504 1.3262 0.7978
H 0.6833 1.8727 0.1574
O -1.9364 3.0864 0.1642
C -1.3420 1.9977 -0.5413
C 0.0331 -0.0677 -0.3918
H -0.4987 1.1794 1.2432
O -0.5485 -0.5595 -1.3243
H 4.1009 -3.4539 1.7794
O 1.0274 -0.6851 0.2714
H 1.6058 -1.9332 -1.2771
H -1.1685 2.1884 -1.5932
H -3.5289 2.0454 -0.7912
C 1.3264 -1.9998 -0.2271
C 2.4128 -2.5500 0.5699
H 0.4360 -2.6220 -0.1562
C -0.2398 1.2924 0.1903
C 3.3100 -3.0312 1.2114

Structure: C#CCOC(=O)C[C@H]1CO1

22
C7H10F3NS
H -1.4617 0.3806 -1.7320
H -0.5527 -1.6062 1.4026
C -0.0304 1.1992 1.2063
C 0.4676 -0.9233 -0.2046
C 1.0449 1.2590 -1.0334
C -1.8087 -1.0809 -0.1263
H 0.4522 -1.1611 -1.2756
H 2.3870 -1.9251 -0.1127
C -1.4379 0.3518 -0.6438
C 0.0096 0.5460 -0.1711
F 1.1545 1.2685 1.8165
S 2.6500 0.3911 -0.7255
F -0.4831 2.4588 1.1048
C 1.9154 -1.0015 0.2109
H 1.1659 2.3118 -0.7935
F -0.8622 0.5682 2.0550
H -2.1187 1.1146 -0.2740
H -2.5661 -1.0478 0.6525
H -2.1978 -1.6788 -0.9486
H 2.0636 -0.8643 1.2795
H 0.7870 1.1614 -2.0853
N -0.5786 -1.7222 0.3982

Structure: FC(F)(F)[C@]12CCN[C@@H]1CSC2

20
C7H11NSi
H -1.1668 1.7891 1.4403
H 0.5046 2.1133 1.8759
H -1.3482 -1.0807 3.7460
C 1.2404 1.4168 -0.6798
H 0.8402 -1.6980 -3.9739
H 0.1917 -3.1410 -2.1531
H -0.8845 -0.8297 0.0243
C 0.3664 -0.4404 -1.6528
C -0.1751 1.3373 1.5222
H -1.4490 -1.7916 -3.2240
C 0.3054 0.8864 0.1796
H 0.7151 -0.2745 2.7379
H -2.3097 0.2086 2.8344
H 1.8991 0.7175 -2.6980
C -0.2292 0.2047 2.5044
N -0.2130 -0.2273 -0.4177
H 1.8251 2.3020 -0.4958
C -1.3542 -0.2506 3.0546
C 1.2762 0.5872 -1.8292
Si -0.0347 -1.8289 -2.7955

Structure: C=CCc1ccc([SiH3])[nH]1